**Reaction energies (computed, isolated molecules, 298.15 K, from a machine-learned potential, ±3 kJ/mol)**

reaction: type | reaction enthalpy (kJ/mol)
CC(=O)OC(F)CP(C)C + methane, C → CC(=O)OC(C)F + CP(C)C: exchange of groups with methane | 4.3
CN(C)CC=C=C[SiH3] + hydrogen, [H][H] → CN(C)CC=CC[SiH3]: hydrogenation of the C=C bond | -156.9
O=C(OCO)c1cccc(Cc2ccccc2)c1 + chlorine, ClCl → O=C(OC(O)Cl)c1cccc(Cc2ccccc2)c1 + hydrogen chloride, Cl: chlorination of a saturated carbon | -124.8
CC(=O)NC1CSCS1 + chlorine, ClCl → CC(=O)NC1(Cl)CSCS1 + hydrogen chloride, Cl: chlorination of a saturated carbon | -103.4
C=CC(=N)CC(C)=O + bromine, BrBr → CC(=O)CC(=N)C(Br)CBr: addition of bromine to the C=C bond | -107.5
CSc1ccc2cccc(Br)c2c1 + chlorine, ClCl → CSc1ccc2c(Cl)ccc(Br)c2c1 + hydrogen chloride, Cl: chlorination of the aromatic ring | -120.3
CSCCC(C)S(C)(=O)=O + methane, C → CCC(C)S(C)(=O)=O + dimethyl sulfide, CSC: exchange of groups with methane | 18.5
O=C(OCc1ccccc1)c1ccccc1 + nitric acid, O[N+](=O)[O-] → O=C(OCc1ccccc1)c1cccc([N+](=O)[O-])c1 + water, O: nitration of the aromatic ring with nitric acid | -124.7
O=C1OCC1C(F)(F)F + methane, C → CC1COC1=O + fluoroform, FC(F)F: exchange of groups with methane | 14.7
c1cc(C2COCO2)ccn1 + chlorine, ClCl → Clc1cc(C2COCO2)ccn1 + hydrogen chloride, Cl: chlorination of the aromatic ring | -128.8
COc1ccc(C2CCC=C2F)cc1 + nitric acid, O[N+](=O)[O-] → COc1ccc(C2CCC=C2F)cc1[N+](=O)[O-] + water, O: nitration of the aromatic ring with nitric acid | -104.9
CSc1nc2ccc(C(=O)O)cc2[nH]1 + hydrogen peroxide, OO → CS(=O)c1nc2ccc(C(=O)O)cc2[nH]1 + water, O: oxidation of the sulfur atom with hydrogen peroxide | -200.2